Tautomeric equilibria, computed (isolated molecules, 298.15 K, from a machine-learned potential, ±0.016 eV)

tautomer A	tautomer B	ΔH (A to B) (eV)	ΔG (A to B) (eV)
NC(=O)C1SCCC1O	N=C(O)C1SCCC1O	0.586	0.588
NC(=O)C1SCCC1O	NC(O)=C1SCCC1O	0.933	0.939
O=CC1C=C1	OC=C1C=C1	0.868	0.854
CC(C)CC(O)N=O	CC(C)C=C(O)NO	-0.087	-0.096
CC(C)CC(O)N=O	CC(C)CC(O)=NO	-1.028	-1.031
CC(C)CC(O)N=O	CC(C)CC(=O)NO	-1.098	-1.097
O=CCC(=O)OCCl	O=C(C=CO)OCCl	-0.094	-0.038
CNC(=O)OCC(N)=O	CN=C(O)OC=C(N)O	1.820	1.851
CNC(=O)OCC(N)=O	CNC(=O)OCC(=N)O	0.493	0.517
CNC(=O)OCC(N)=O	CNC(=O)OC=C(N)O	1.053	1.052
CNC(=O)OCC(N)=O	CN=C(O)OCC(N)=O	0.835	0.849
C=C(Cl)C=CC(N)=O	C=C(Cl)C=CC(=N)O	0.477	0.521
CC(=O)C=CCN(C)C	C=C(O)C=CCN(C)C	0.450	0.473
O=C(OCF)C(O)Cl	O=C(Cl)C(O)OCF	0.321	0.317
O=C(OCF)C(O)Cl	OC(Cl)=C(O)OCF	1.184	1.179
O=C(O)C(O)S	OC(O)=C(O)S	0.913	0.927
O=C(O)C(O)S	OC(=S)C(O)O	0.546	0.560
O=C(O)C(O)S	O=C(S)C(O)O	0.349	0.351
O=C(O)CC#CCS	OC(O)=CC#CCS	0.675	0.687
NCCC=C[N+](=O)[O-]	NCCC=C=[N+]([O-])O	1.674	1.643
CC(C)c1cscc1O	CC(C)C1=CSCC1=O	-0.076	-0.088